Calculated positions (bohr), relaxed molecules. Atoms in the order of the SMILES, hydrogens last

C[S@](=O)[C@@H](C=O)/C=C\CN:

Positions:
C1 -1.993 0.400 -4.215
S2 -1.436 -2.314 -2.272
O3 -3.225 -2.137 -0.127
C4 1.718 -1.347 -1.000
C5 3.582 -1.889 -3.086
O6 4.311 -0.312 -4.565
C7 1.734 1.301 -0.067
C8 0.945 2.052 2.214
C9 -0.085 0.436 4.293
N10 -2.745 1.074 4.682
H11 -3.756 0.038 -5.204
H12 -0.444 0.627 -5.551
H13 -2.176 2.038 -2.990
H14 1.951 -2.746 0.495
H15 4.203 -3.871 -3.250
H16 2.399 2.693 -1.409
H17 0.988 4.060 2.622
H18 0.220 -1.567 3.889
H19 0.937 0.882 6.030
H20 -3.744 0.324 3.228
H21 -3.383 0.254 6.286

COCC[C@H](C#N)SC:

Positions:
C1 -2.149 -5.710 -0.461
O2 -1.282 -3.295 -1.187
C3 -2.960 -1.374 -0.419
C4 -1.851 1.141 -1.208
C5 0.773 1.572 -0.072
C6 0.692 1.529 2.694
N7 0.650 1.503 4.881
S8 1.982 4.578 -1.190
C9 5.037 4.541 0.303
H10 -3.961 -6.146 -1.354
H11 -2.368 -5.831 1.591
H12 -0.744 -7.073 -1.075
H13 -3.226 -1.442 1.636
H14 -4.810 -1.634 -1.308
H15 -1.668 1.204 -3.257
H16 -3.114 2.661 -0.626
H17 2.033 0.065 -0.691
H18 6.149 2.941 -0.350
H19 4.846 4.493 2.349
H20 5.974 6.281 -0.249

C=C(/C=C\COC)c1ccccc1:

Positions:
C1 -2.480 -0.368 2.618
C2 -0.128 0.188 1.844
C3 0.521 2.681 0.792
C4 -0.849 4.015 -0.864
C5 -3.280 3.240 -2.061
O6 -3.277 4.164 -4.565
C7 -5.554 3.581 -5.811
C8 1.952 -1.679 2.019
C9 2.038 -3.468 3.962
C10 3.972 -5.239 4.067
C11 5.865 -5.242 2.242
C12 5.817 -3.454 0.321
C13 3.879 -1.682 0.214
H14 -2.958 -2.227 3.315
H15 -3.957 1.041 2.592
H16 2.314 3.466 1.403
H17 -0.148 5.837 -1.480
H18 -4.895 4.048 -1.031
H19 -3.501 1.183 -2.034
H20 -5.849 1.536 -5.915
H21 -5.425 4.342 -7.713
H22 -7.173 4.434 -4.846
H23 0.604 -3.441 5.416
H24 4.014 -6.605 5.585
H25 7.374 -6.616 2.331
H26 7.283 -3.437 -1.102
H27 3.840 -0.305 -1.296

N#CC[C@H](O)/C=C\Oc1ccccc1:

Positions:
N1 -4.398 -2.123 3.189
C2 -4.705 0.041 3.176
C3 -5.030 2.781 3.078
C4 -2.884 4.031 1.600
O5 -3.455 6.655 1.685
C6 -2.764 3.052 -1.044
C7 -0.838 1.720 -1.968
O8 1.330 1.344 -0.623
C9 2.485 -0.973 -0.948
C10 5.107 -1.009 -0.994
C11 6.350 -3.307 -1.241
C12 4.979 -5.544 -1.450
C13 2.356 -5.472 -1.385
C14 1.085 -3.186 -1.122
H15 -6.824 3.217 2.166
H16 -5.083 3.541 4.989
H17 -1.100 3.641 2.559
H18 -2.202 7.525 0.707
H19 -4.371 3.397 -2.260
H20 -0.841 0.922 -3.856
H21 6.132 0.751 -0.838
H22 8.391 -3.350 -1.281
H23 5.954 -7.327 -1.645
H24 1.278 -7.204 -1.511
H25 -0.953 -3.126 -0.979

CC/C=C\[C@H](O)SC:

Positions:
C1 -0.174 -1.734 -4.568
C2 -2.307 -0.996 -2.769
C3 -1.825 1.526 -1.587
C4 -1.264 1.967 0.832
C5 -1.091 0.009 2.868
O6 -1.220 1.316 5.192
S7 1.731 -1.957 2.661
C8 4.112 0.469 2.457
H9 0.083 -0.302 -6.025
H10 1.594 -1.927 -3.532
H11 -0.578 -3.525 -5.499
H12 -2.515 -2.449 -1.324
H13 -4.087 -0.921 -3.813
H14 -1.870 3.136 -2.858
H15 -0.886 3.874 1.468
H16 -2.624 -1.366 2.710
H17 -0.905 0.108 6.511
H18 3.870 1.827 3.978
H19 4.031 1.415 0.635
H20 5.930 -0.467 2.664

C=CCCC(=O)OC(=O)Cc1ccccc1:

Positions:
C1 5.302 4.286 0.229
C2 4.758 1.838 0.009
C3 5.001 0.379 -2.404
C4 2.478 -0.647 -3.350
C5 1.451 -2.745 -1.743
O6 2.417 -3.633 0.104
O7 -0.766 -3.620 -2.734
C8 -2.400 -5.078 -1.265
O9 -3.455 -6.803 -2.247
C10 -2.855 -4.170 1.404
C11 -3.093 -1.339 1.610
C12 -1.457 0.049 3.130
C13 -1.688 2.664 3.302
C14 -3.554 3.913 1.945
C15 -5.198 2.538 0.419
C16 -4.969 -0.069 0.255
H17 5.984 5.371 -1.365
H18 5.087 5.267 2.008
H19 4.081 0.799 1.637
H20 5.802 1.600 -3.859
H21 6.296 -1.203 -2.133
H22 2.644 -1.386 -5.268
H23 1.041 0.833 -3.417
H24 -1.300 -4.844 2.570
H25 -4.579 -5.111 2.018
H26 0.012 -0.922 4.167
H27 -0.400 3.721 4.486
H28 -3.729 5.944 2.070
H29 -6.657 3.499 -0.641
H30 -6.250 -1.133 -0.937